**Heats of reaction (calculated, gas phase, 298.15 K, ±0.6 to 1.3 kcal/mol)**

reaction: type | ΔH (kcal/mol) | Gibbs energy of reaction (kcal/mol)
COC1CCCC(N)C1NN + chlorine, ClCl → COC1(Cl)CCCC(N)C1NN + hydrogen chloride, Cl: chlorination of a saturated carbon | -34.6 | -33.2
COC1CCCC(N)C1NN + chlorine, ClCl → NNC1C(N)CCCC1OCCl + hydrogen chloride, Cl: chlorination of a saturated carbon | -29.0 | -28.3
COC1CCCC1(N)N + chlorine, ClCl → COC1(Cl)CCCC1(N)N + hydrogen chloride, Cl: chlorination of a saturated carbon | -36.2 | -35.1
COC1CCCC1(N)N + chlorine, ClCl → COC1CC(Cl)CC1(N)N + hydrogen chloride, Cl: chlorination of a saturated carbon | -31.3 | -30.6
COC1CCCC1C=NO + hydrogen, [H][H] → COC1CCCC1CNO: hydrogenation of the C=N bond | -13.9 | -4.8
COC1CCCC1C=NO + chlorine, ClCl → COC1(Cl)CCCC1C=NO + hydrogen chloride, Cl: chlorination of a saturated carbon | -34.5 | -33.7
COC1CCCC1C=NO + chlorine, ClCl → COC1CCCC1(Cl)C=NO + hydrogen chloride, Cl: chlorination of a saturated carbon | -30.3 | -29.8
COC1CCCC1C=NO + methane, C → C=NO + COC1CCCC1C: exchange of groups with methane | 7.1 | 4.8
COC1CCCC1S(=O)(=O)NC(Cc1ccccc1)n1cnnc1 + chlorine, ClCl → COC1CCCC1(Cl)S(=O)(=O)NC(Cc1ccccc1)n1cnnc1 + hydrogen chloride, Cl: chlorination of a saturated carbon | -23.7 | -23.2
COC1CCCC1S(=O)(=O)NC(Cc1ccccc1)n1cnnc1 + nitric acid, O[N+](=O)[O-] → COC1CCCC1S(=O)(=O)NC(Cc1ccc([N+](=O)[O-])cc1)n1cnnc1 + water, O: nitration of the aromatic ring with nitric acid | -26.4 | -24.7
COC1CCCC1S(=O)(=O)NC(Cc1ccccc1)n1cnnc1 + nitric acid, O[N+](=O)[O-] → COC1CCCC1S(=O)(=O)NC(Cc1ccccc1)n1cnnc1[N+](=O)[O-] + water, O: nitration of the aromatic ring with nitric acid | -18.4 | -16.5
COC1CCCC1S(=O)(=O)NC(Cc1ccccc1)n1cnnc1 + chlorine, ClCl → COC1CCCC1S(=O)(=O)NC(Cc1ccc(Cl)cc1)n1cnnc1 + hydrogen chloride, Cl: chlorination of the aromatic ring | -27.5 | -26.9
COC1CCCC1S(=O)(=O)NC(Cc1ccccc1)n1cnnc1 + methane, C → ethylbenzene, CCc1ccccc1 + COC1CCCC1S(=O)(=O)NCn1cnnc1: exchange of groups with methane | 10.9 | 7.3
COC1CCCC1S(=O)(=O)NC(Cc1ccccc1)n1cnnc1 + methane, C → COC1CCCC1S(=O)(=O)NC(C)n1cnnc1 + toluene, Cc1ccccc1: exchange of groups with methane | 7.5 | 3.6
COC1CCCC1S(=O)(=O)NC(Cc1ccccc1)n1cnnc1 + chlorine, ClCl → COC1CCCC1S(=O)(=O)NC(Cl)(Cc1ccccc1)n1cnnc1 + hydrogen chloride, Cl: chlorination of a saturated carbon | -21.4 | -20.5
COC1CCCC1S(=O)(=O)NC(Cc1ccccc1)n1cnnc1 + chlorine, ClCl → COC1CCCC1S(=O)(=O)NC(Cc1cccc(Cl)c1)n1cnnc1 + hydrogen chloride, Cl: chlorination of the aromatic ring | -26.0 | -25.6